Relaxed molecules: calculated positions (Å); atoms in the order of the SMILES, hydrogens last

## CC(C)/C=C\[C@H]1C[C@H]1N(C)C

atom	x (Å)	y (Å)	z (Å)
C1	-1.532	3.361	1.136
C2	-1.278	1.868	1.341
C3	-1.539	1.478	2.795
C4	0.132	1.526	0.959
C5	0.542	0.716	-0.024
C6	-0.318	-0.026	-0.964
C7	0.147	-0.198	-2.397
C8	0.121	-1.376	-1.481
N9	1.373	-1.907	-1.036
C10	1.931	-2.806	-2.029
C11	1.215	-2.579	0.243
H12	-2.548	3.626	1.433
H13	-0.841	3.949	1.743
H14	-1.390	3.644	0.096
H15	-1.972	1.313	0.707
H16	-1.389	0.410	2.949
H17	-0.858	2.014	3.458
H18	-2.559	1.731	3.087
H19	0.897	2.009	1.561
H20	1.606	0.572	-0.165
H21	-1.385	0.083	-0.832
H22	-0.589	-0.132	-3.185
H23	1.124	0.202	-2.628
H24	-0.678	-2.105	-1.634
H25	1.291	-3.684	-2.206
H26	2.907	-3.157	-1.695
H27	2.056	-2.275	-2.971
H28	0.518	-3.429	0.181
H29	0.835	-1.872	0.979
H30	2.181	-2.951	0.581

Double bond: C4=C5

Angles: C1–C2–C3 110°, C1–C2–C4 110°, C3–C2–C4 110°, C2–C4–C5 128°, C4–C5–C6 126°, C5–C6–C7 119°, C5–C6–C8 120°, C7–C6–C8 59°, C6–C7–C8 60°, C6–C8–C7 61°, C6–C8–N9 119°, C7–C8–N9 118°, C8–N9–C10 111°, C8–N9–C11 110°, C10–N9–C11 111°

C4=C5 Z: C2 and C6 on the same side

## C=CCCOC(=S)CCOC

atom	x (Å)	y (Å)	z (Å)
C1	-3.206	0.935	-1.445
C2	-2.226	0.073	-1.182
C3	-2.427	-1.228	-0.467
C4	-1.532	-1.359	0.748
O5	-0.183	-1.376	0.256
C6	0.812	-1.277	1.126
S7	0.659	-1.236	2.752
C8	2.129	-1.158	0.408
C9	2.598	0.286	0.414
O10	1.630	1.065	-0.249
C11	1.959	2.434	-0.218
H12	-4.228	0.732	-1.152
H13	-3.015	1.864	-1.962
H14	-1.209	0.305	-1.479
H15	-2.219	-2.063	-1.139
H16	-3.465	-1.318	-0.142
H17	-1.713	-2.279	1.301
H18	-1.641	-0.517	1.431
H19	2.011	-1.500	-0.619
H20	2.870	-1.769	0.918
H21	3.566	0.365	-0.096
H22	2.721	0.629	1.447
H23	2.020	2.801	0.811
H24	1.172	2.969	-0.743
H25	2.915	2.623	-0.717

Double bonds: C1=C2, C6=S7

Angles: C1–C2–C3 124°, C2–C3–C4 112°, C3–C4–O5 106°, C4–O5–C6 119°, O5–C6–S7 126°, O5–C6–C8 110°, S7–C6–C8 124°, C6–C8–C9 110°, C8–C9–O10 108°, C9–O10–C11 112°

## COC(=O)/C(O)=C\C(=O)Cc1ccc(OC)cc1

atom	x (Å)	y (Å)	z (Å)
C1	-1.381	-0.278	-2.205
O2	-0.874	0.869	-1.509
C3	0.253	1.360	-1.986
O4	0.849	0.932	-2.952
C5	0.800	2.519	-1.223
O6	1.960	2.971	-1.750
C7	0.292	3.064	-0.113
C8	-0.968	2.682	0.597
O9	-2.065	2.980	0.186
C10	-0.774	1.928	1.904
C11	-0.471	0.483	1.603
C12	-1.514	-0.436	1.453
C13	-1.266	-1.745	1.083
C14	0.044	-2.166	0.841
O15	0.186	-3.464	0.462
C16	1.503	-3.916	0.210
C17	1.097	-1.269	0.994
C18	0.827	0.045	1.377
H19	-1.560	-0.031	-3.248
H20	-0.668	-1.096	-2.136
H21	-2.303	-0.533	-1.698
H22	2.135	2.410	-2.522
H23	0.868	3.854	0.356
H24	0.051	2.377	2.460
H25	-1.692	2.021	2.481
H26	-2.533	-0.112	1.622
H27	-2.068	-2.459	0.971
H28	1.970	-3.345	-0.593
H29	2.120	-3.852	1.108
H30	1.410	-4.954	-0.091
H31	2.119	-1.573	0.827
H32	1.653	0.736	1.489

Double bonds: C3=O4, C5=C7, C8=O9
Aromatic bonds: C11:C12, C11:C18, C12:C13, C13:C14, C14:C17, C17:C18

Angles: C1–O2–C3 115°, O2–C3–O4 125°, O2–C3–C5 115°, O4–C3–C5 120°, C3–C5–O6 112°, C3–C5–C7 127°, O6–C5–C7 121°, C5–C7–C8 128°, C7–C8–O9 123°, C7–C8–C10 115°, O9–C8–C10 122°, C8–C10–C11 109°, C10–C11–C12 120°, C10–C11–C18 122°, C12–C11–C18 118°, C11–C12–C13 121°, C12–C13–C14 120°, C13–C14–O15 116°, C13–C14–C17 120°, O15–C14–C17 125°, C14–O15–C16 117°, C14–C17–C18 119°, C11–C18–C17 122°

C5=C7 E: O6 and C8 on opposite sides

## CC#CC[N+](=O)[O-]

atom	x (Å)	y (Å)	z (Å)
C1	0.272	-2.465	-0.611
C2	0.332	-1.060	-0.230
C3	0.375	0.103	0.085
C4	0.419	1.504	0.461
N5	-0.970	2.089	0.407
O6	-1.318	2.587	-0.650
O7	-1.644	2.009	1.419
H8	-0.753	-2.748	-0.841
H9	0.884	-2.650	-1.491
H10	0.628	-3.098	0.199
H11	1.016	2.090	-0.230
H12	0.757	1.638	1.484

Double bond: N5=O6
Triple bond: C2#C3

Angles: C1–C2–C3 180°, C2–C3–C4 180°, C3–C4–N5 110°, C4–N5–O6 117°, C4–N5–O7 117°, O6–N5–O7 126°

## C=C(/C=C\c1ccc(OC)cc1)[C@H]1CO1

atom	x (Å)	y (Å)	z (Å)
C1	-2.121	-0.148	-3.488
C2	-1.799	0.152	-2.221
C3	-2.705	-0.209	-1.125
C4	-2.458	-0.271	0.196
C5	-1.157	-0.158	0.874
C6	-1.007	0.671	1.995
C7	0.208	0.784	2.644
C8	1.309	0.045	2.202
O9	2.458	0.222	2.905
C10	3.590	-0.509	2.475
C11	1.173	-0.811	1.114
C12	-0.057	-0.904	0.465
C13	-0.578	0.960	-1.937
C14	0.768	0.482	-2.258
O15	0.127	1.457	-3.078
H16	-1.494	0.167	-4.307
H17	-3.023	-0.704	-3.708
H18	-3.721	-0.416	-1.442
H19	-3.310	-0.455	0.842
H20	-1.854	1.246	2.348
H21	0.330	1.434	3.498
H22	4.396	-0.231	3.145
H23	3.415	-1.583	2.542
H24	3.861	-0.248	1.450
H25	2.001	-1.411	0.768
H26	-0.163	-1.582	-0.371
H27	-0.670	1.676	-1.130
H28	1.612	0.841	-1.684
H29	0.869	-0.497	-2.712

Double bonds: C1=C2, C3=C4
Aromatic bonds: C5:C6, C5:C12, C6:C7, C7:C8, C8:C11, C11:C12

Angles: C1–C2–C3 120°, C1–C2–C13 120°, C3–C2–C13 120°, C2–C3–C4 129°, C3–C4–C5 128°, C4–C5–C6 121°, C4–C5–C12 122°, C6–C5–C12 118°, C5–C6–C7 121°, C6–C7–C8 120°, C7–C8–O9 116°, C7–C8–C11 120°, O9–C8–C11 125°, C8–O9–C10 117°, C8–C11–C12 119°, C5–C12–C11 122°, C2–C13–C14 122°, C2–C13–O15 116°, C14–C13–O15 59°, C13–C14–O15 59°, C13–O15–C14 62°

C3=C4 Z: C2 and C5 on the same side

## COCO[N+](=O)[O-]

atom	x (Å)	y (Å)	z (Å)
C1	1.199	1.162	0.610
O2	-0.188	0.855	0.677
C3	-0.442	-0.494	0.689
O4	-0.107	-1.129	-0.553
N5	-1.053	-0.878	-1.583
O6	-2.098	-0.376	-1.272
O7	-0.659	-1.234	-2.655
H8	1.633	0.816	-0.327
H9	1.280	2.242	0.672
H10	1.732	0.706	1.447
H11	-1.494	-0.634	0.906
H12	0.197	-1.035	1.390

Double bond: N5=O6

Angles: C1–O2–C3 113°, O2–C3–O4 113°, C3–O4–N5 113°, O4–N5–O6 118°, O4–N5–O7 112°, O6–N5–O7 130°

## C[Si](C)(C)c1ccncn1

atom	x (Å)	y (Å)	z (Å)
C1	-2.242	0.570	-0.548
Si2	-0.801	-0.590	-0.303
C3	-1.158	-1.833	1.037
C4	-0.346	-1.443	-1.895
C5	0.698	0.421	0.250
C6	0.711	1.801	0.440
C7	1.898	2.391	0.851
N8	3.009	1.685	1.064
C9	2.902	0.372	0.856
N10	1.821	-0.300	0.466
H11	-3.126	0.017	-0.867
H12	-2.497	1.091	0.376
H13	-2.029	1.320	-1.312
H14	-1.454	-1.341	1.965
H15	-1.962	-2.508	0.742
H16	-0.267	-2.428	1.238
H17	-0.151	-0.722	-2.689
H18	0.553	-2.042	-1.755
H19	-1.148	-2.103	-2.227
H20	-0.174	2.399	0.274
H21	1.967	3.460	1.015
H22	3.797	-0.213	1.025

Aromatic bonds: C5:C6, C5:N10, C6:C7, C7:N8, N8:C9, C9:N10

Angles: C1–Si2–C3 111°, C1–Si2–C4 111°, C1–Si2–C5 109°, C3–Si2–C4 111°, C3–Si2–C5 107°, C4–Si2–C5 108°, Si2–C5–C6 125°, Si2–C5–N10 115°, C6–C5–N10 120°, C5–C6–C7 118°, C6–C7–N8 122°, C7–N8–C9 115°, N8–C9–N10 127°, C5–N10–C9 117°

## CC(=O)N[C@H]1O[C@@H]1OC(C)=O

atom	x (Å)	y (Å)	z (Å)
C1	-2.474	-2.150	-2.556
C2	-1.430	-2.079	-1.472
O3	-0.946	-3.057	-0.945
N4	-1.069	-0.798	-1.115
C5	0.029	-0.563	-0.268
O6	1.147	0.162	-0.828
C7	0.375	0.766	0.184
O8	0.988	0.870	1.430
C9	1.605	2.065	1.667
C10	2.289	2.045	2.998
O11	1.579	2.978	0.891
H12	-3.281	-1.440	-2.378
H13	-2.871	-3.158	-2.594
H14	-2.014	-1.913	-3.515
H15	-1.412	-0.033	-1.668
H16	0.293	-1.426	0.323
H17	-0.172	1.653	-0.107
H18	3.069	1.287	2.983
H19	1.578	1.772	3.775
H20	2.717	3.019	3.199

Double bonds: C2=O3, C9=O11

Angles: C1–C2–O3 123°, C1–C2–N4 114°, O3–C2–N4 122°, C2–N4–C5 121°, N4–C5–O6 117°, N4–C5–C7 122°, O6–C5–C7 58°, C5–O6–C7 61°, C5–C7–O6 61°, C5–C7–O8 117°, O6–C7–O8 116°, C7–O8–C9 115°, O8–C9–C10 110°, O8–C9–O11 123°, C10–C9–O11 127°